## Enthalpies of isomers of C5H12NO4P, computed (gas phase, 298.15 K, ±0.5 kcal/mol)

isomer	relative enthalpy (kcal/mol)
CP(C)[C@H](O)[C@@H](O)C[N+](=O)[O-]	158.2
COP(OC)OCNC(C)=O	59.9
COP(=O)(OC)O/C=C\CN	46.2
COP(=O)(CNC(C)=O)OC	31.2
CCCNC(=O)CP(=O)(O)O	1.9
CC(=O)NCCCP(=O)(O)O	0.0